**Conformers of CCO[C@@H]1CCS[C@H]2[C@@H]3[C@H](CC[C@@H]3C)[C@@H](NN)[C@@]12C(F)(F)F (computed, gas phase, atoms numbered as in the SMILES, hydrogens last, ±0.4 kJ/mol)**

| conformer | shape | relative energy (kJ/mol) |
| --- | --- | --- |
| 1 | C1-C2-O3-C4 -176°; C2-O3-C4-C5 -82°; C10-C15-N16-N17 -68°; C15-N16-N17-H46 157°; C15-C18-C19-F20 53°; hydrogen bond N16-H···O3 2.14 Å | 0.00 |
| 2 | C1-C2-O3-C4 -168°; C2-O3-C4-C5 -58°; C10-C15-N16-N17 53°; C15-N16-N17-H46 102°; C15-C18-C19-F20 175° | 4.72 |
| 3 | C1-C2-O3-C4 173°; C2-O3-C4-C5 -87°; C10-C15-N16-N17 -150°; C15-N16-N17-H46 -178°; C15-C18-C19-F20 -64°; hydrogen bond N17-H···O3 2.22 Å | 7.81 |
| 4 | C1-C2-O3-C4 -176°; C2-O3-C4-C5 -86°; C10-C15-N16-N17 -74°; C15-N16-N17-H46 156°; C15-C18-C19-F20 171° | 15.17 |
| 5 | C1-C2-O3-C4 168°; C2-O3-C4-C5 31°; C10-C15-N16-N17 -157°; C15-N16-N17-H46 152°; C15-C18-C19-F20 -62°; hydrogen bond N17-H···O3 2.19 Å | 15.86 |